**Calculated enthalpies of homolysis (isolated molecules, 298.15 K, from a machine-learned potential, ±0.02 eV)**

COC(=O)C=CN(C)C:

| bond | radicals formed | enthalpy of homolysis (eV) |
| --- | --- | --- |
| C-O | [CH3] (methyl radical) + CN(C)C=CC([O])=O | 3.734 |
| C-O | C[O] (methoxy radical) + CN(C)C=C[C]=O | 4.247 |
| C-C | CO[C]=O + [CH]=CN(C)C | 4.838 |
| C-N | [CH]=CC(=O)OC + C[N]C | 4.426 |
| C-N | C[N]C=CC(=O)OC + [CH3] (methyl radical) | 3.122 |
| C-H | [CH2]OC(=O)C=CN(C)C + [H] (hydrogen atom) | 4.262 |
| C-H | COC(=O)[C]=CN(C)C + [H] (hydrogen atom) | 4.955 |
| C-H | COC(=O)C=[C]N(C)C + [H] (hydrogen atom) | 4.645 |
| C-H | [CH2]N(C)C=CC(=O)OC + [H] (hydrogen atom) | 3.947 |

N#CCCc1ccc(N)cc1:

| bond | radicals formed | enthalpy of homolysis (eV) |
| --- | --- | --- |
| C-C | [C]#N + [CH2]Cc1ccc(N)cc1 | 5.280 |
| C-C | [CH2]C#N + [CH2]c1ccc(N)cc1 | 3.058 |
| C-C | [CH2]CC#N + Nc1cc[c]cc1 | 4.549 |
| C-N | N#CCCc1cc[c]cc1 + [NH2] (amino radical) | 4.530 |
| C-H | N#C[CH]Cc1ccc(N)cc1 + [H] (hydrogen atom) | 4.044 |
| C-H | N#CC[CH]c1ccc(N)cc1 + [H] (hydrogen atom) | 3.834 |
| C-H | N#CCCc1[c]cc(N)cc1 + [H] (hydrogen atom) | 4.868 |
| C-H | N#CCCc1c[c]c(N)cc1 + [H] (hydrogen atom) | 4.912 |
| N-H | N#CCCc1ccc([NH])cc1 + [H] (hydrogen atom) | 3.943 |

O=C1CC([SiH3])CO1:

| bond | radicals formed | enthalpy of homolysis (eV) |
| --- | --- | --- |
| C-Si | O=C1C[CH]CO1 + [SiH3] | 3.582 |
| C-H | O=C1[CH]C([SiH3])CO1 + [H] (hydrogen atom) | 4.052 |
| C-H | O=C1C[C]([SiH3])CO1 + [H] (hydrogen atom) | 4.070 |
| Si-H | O=C1CC([SiH2])CO1 + [H] (hydrogen atom) | 4.014 |
| C-H | O=C1CC([SiH3])[CH]O1 + [H] (hydrogen atom) | 4.173 |

CSc1ccc(C(C)(C)C)cn1:

| bond | radicals formed | enthalpy of homolysis (eV) |
| --- | --- | --- |
| C-S | [CH3] (methyl radical) + CC(C)(C)c1ccc([S])nc1 | 3.163 |
| C-S | C[S] + CC(C)(C)c1cc[c]nc1 | 3.663 |
| C-C | CSc1cc[c]cn1 + C[C](C)C (tert-butyl radical) | 4.334 |
| C-C | CSc1ccc([C](C)C)cn1 + [CH3] (methyl radical) | 3.282 |
| C-H | [CH2]Sc1ccc(C(C)(C)C)cn1 + [H] (hydrogen atom) | 4.097 |
| C-H | CSc1[c]cc(C(C)(C)C)cn1 + [H] (hydrogen atom) | 4.903 |
| C-H | CSc1c[c]c(C(C)(C)C)cn1 + [H] (hydrogen atom) | 4.806 |
| C-H | [CH2]C(C)(C)c1ccc(SC)nc1 + [H] (hydrogen atom) | 4.443 |
| C-H | CSc1ccc(C(C)(C)C)[c]n1 + [H] (hydrogen atom) | 4.603 |

COP(OC)OCCC#N:

| bond | radicals formed | enthalpy of homolysis (eV) |
| --- | --- | --- |
| C-O | [CH3] (methyl radical) + COP([O])OCCC#N | 2.572 |
| O-P | C[O] (methoxy radical) + CO[P]OCCC#N | 4.199 |
| O-P | CO[P]OC + N#CCC[O] | 4.222 |
| C-O | COP([O])OC + [CH2]CC#N | 2.636 |
| C-C | [CH2]OP(OC)OC + [CH2]C#N | 3.588 |
| C-C | [CH2]COP(OC)OC + [C]#N | 5.308 |
| C-H | [CH2]OP(OC)OCCC#N + [H] (hydrogen atom) | 4.294 |
| C-H | COP(OC)O[CH]CC#N + [H] (hydrogen atom) | 4.240 |
| C-H | COP(OC)OC[CH]C#N + [H] (hydrogen atom) | 4.136 |

O=[N+]([O-])CNS(=O)(=O)CF:

| bond | radicals formed | enthalpy of homolysis (eV) |
| --- | --- | --- |
| C-N | [CH2][N+](=O)[O-] + [NH]S(=O)(=O)CF | 3.985 |
| N-S | [NH]C[N+](=O)[O-] + O=[S](=O)CF | 3.236 |
| C-S | O=[N+]([O-])CN[S](=O)=O + [CH2]F | 3.096 |
| C-F | [CH2]S(=O)(=O)NC[N+](=O)[O-] + [F] (fluorine atom) | 4.706 |
| C-H | O=[N+]([O-])[CH]NS(=O)(=O)CF + [H] (hydrogen atom) | 3.975 |
| N-H | O=[N+]([O-])C[N]S(=O)(=O)CF + [H] (hydrogen atom) | 4.696 |
| C-H | O=[N+]([O-])CNS(=O)(=O)[CH]F + [H] (hydrogen atom) | 4.374 |
| C-N | O=[N+][O-] + [CH2]NS(=O)(=O)CF | 2.442 |